Electron affinities of radicals, computed (isolated molecules, 298.15 K, ±2 kJ/mol)

radical	anion	electron affinity (kJ/mol)
CC1[CH]C(=O)N(C(=O)O)C1	CC1[CH-]C(=O)N(C(=O)O)C1	250
CC1CC(=O)N(C([O])=O)C1	CC1CC(=O)N(C(=O)[O-])C1	360